Calculated reaction energies (isolated molecules, 298.15 K, machine-learned potential, ±0.7 kcal/mol):

reaction: type; reaction enthalpy (kcal/mol)
- CCC1CN(C=O)CCO1 + chlorine (ClCl) -> CC(Cl)C1CN(C=O)CCO1 + hydrogen chloride (Cl): chlorination of a saturated carbon; -30.6
- CCC1CN(C=O)CCO1 + chlorine (ClCl) -> O=CN1CCOC(CCCl)C1 + hydrogen chloride (Cl): chlorination of a saturated carbon; -29.0
- CCC1CN(C=O)CCO1 + methane (C) -> ethane (CC) + CC1CN(C=O)CCO1: exchange of groups with methane; 2.6
- CCC1CN(C=O)CCO1 + hydrogen peroxide (OO) -> CCC1CN(C(=O)O)CCO1 + water (O): oxidation of the C(=O)-H group with hydrogen peroxide; -82.2